Reaction enthalpies from bond strengths (calculated, gas phase, 298.15 K, bond dissociation enthalpies in kcal/mol, ±0.5 kcal/mol):

COCC1COC(=O)C1 + N (ammonia) -> COCN + O=C1CCCO1; broken C-C in COCC1COC(=O)C1 86.0, N-H in N (ammonia) 107.2; formed C-N in COCN 87.9, C-H in O=C1CCCO1 98.7; ΔH 193.2 - 186.6 = 6.6 kcal/mol